## Bonds broken and formed, calculated (gas phase, 298.15 K, bond dissociation enthalpies in kJ/mol, from a machine-learned potential, ±3 kJ/mol)

O=C(O)CCS + Cl -> O=C(O)Cl + CCS: ΔH 46 kJ/mol
  broken: C-C in O=C(O)CCS 388, Cl-H in Cl 431
  formed: C-Cl in O=C(O)Cl 352, C-H in CCS 421

CC(=O)CC(=O)OCC(F)(F)F + O -> CC(=O)CC(=O)OO + CC(F)(F)F: ΔH 230 kJ/mol
  broken: O-C in CC(=O)CC(=O)OCC(F)(F)F 371, O-H in O 496
  formed: O-O in CC(=O)CC(=O)OO 193, C-H in CC(F)(F)F 444

CSc1cccc(C(=O)NCC(C)C)c1 + ClCl -> CCl + CSc1cccc(C(=O)NCC(C)Cl)c1: ΔH -100 kJ/mol
  broken: C-C in CSc1cccc(C(=O)NCC(C)C)c1 372, Cl-Cl in ClCl 242
  formed: C-Cl in CCl 350, C-Cl in CSc1cccc(C(=O)NCC(C)Cl)c1 364

CS(=O)(=O)c1cccc(C(=O)NCCO)c1 + C -> CCNC(=O)c1cccc(S(C)(=O)=O)c1 + CO: ΔH 26 kJ/mol
  broken: C-C in CS(=O)(=O)c1cccc(C(=O)NCCO)c1 339, C-H in C 438
  formed: C-C in CCNC(=O)c1cccc(S(C)(=O)=O)c1 349, C-H in CO 402